Isomers (calculated, isolated molecules, 298.15 K, ±0.9 kJ/mol):

**C12H15NOS**

| isomer | ΔH relative to the lowest isomer listed (kJ/mol) |
| --- | --- |
| CS[C@H]1CC[C@H](c2ccc(N)cc2)C1=O | 5.8 |
| CS[C@H]1CC[C@@H](c2ccc(N)cc2)C1=O | 0.0 |

**C5H4N2O3**

| isomer | ΔH relative to the lowest isomer listed (kJ/mol) |
| --- | --- |
| O=Cc1coc(/C=N\O)n1 | 3.7 |
| O=Cc1coc(/C=N/O)n1 | 0.0 |

**C4H8N2O4S**

| isomer | ΔH relative to the lowest isomer listed (kJ/mol) |
| --- | --- |
| CS(=O)(=O)/C=N/OC(=O)CN | 0.0 |
| CS(=O)(=O)/C=N\OC(=O)CN | 13.9 |